Reaction enthalpies from bond strengths (calculated, gas phase, 298.15 K, bond dissociation enthalpies in kJ/mol, machine-learned potential, ±3 kJ/mol)

C#CCN(C)C(=O)CCc1ccccc1 + ClCl -> CN(CCl)C(=O)CCc1ccccc1 + C#CCl
Broken: C-C in C#CCN(C)C(=O)CCc1ccccc1 485, Cl-Cl in ClCl 242
Formed: C-Cl in CN(CCl)C(=O)CCc1ccccc1 329, C-Cl in C#CCl 459
ΔH = 727 - 788 = -61 kJ/mol